Computed conformers (isolated molecules, atoms numbered as in the SMILES, hydrogens last, machine-learned potential, ±0.4 kJ/mol)

**CS(=O)(=O)c1ncncc1C(=O)[C@H](NN)[C@H](N)n1cncn1**

conformer: shape, ΔE (kJ/mol)
1: C1-S2-C5-N6 34°; C9-C10-C11-O12 -64°; C10-C11-C13-N14 -54°; C11-C13-N14-N15 -61°; C13-N14-N15-H30 -86°; hydrogen bond N15-H···N22 2.28 Å; hydrogen bond N17-H···O4 2.30 Å, 0.0
2: C1-S2-C5-N6 -70°; C9-C10-C11-O12 -58°; C10-C11-C13-N14 -18°; C11-C13-N14-N15 -59°; C13-N14-N15-H30 155°; hydrogen bond N15-H···N22 2.17 Å, 15.0
3: C1-S2-C5-N6 20°; C9-C10-C11-O12 -48°; C10-C11-C13-N14 -45°; C11-C13-N14-N15 -41°; C13-N14-N15-H30 -70°; hydrogen bond N15-H···N17 2.23 Å; hydrogen bond N17-H···O12 2.23 Å, 16.8
4: C1-S2-C5-N6 -68°; C9-C10-C11-O12 -64°; C10-C11-C13-N14 -4°; C11-C13-N14-N15 146°; C13-N14-N15-H30 69°; hydrogen bond N14-H···N22 2.28 Å, 19.9
5: C1-S2-C5-N6 40°; C9-C10-C11-O12 -64°; C10-C11-C13-N14 -50°; C11-C13-N14-N15 93°; C13-N14-N15-H30 79°; hydrogen bond N14-H···N22 2.26 Å, 26.7

**CS(=O)(=O)c1ncncc1C(=O)[C@H](NN)[C@@H](N)n1cncn1**

1: C1-S2-C5-N6 -23°; C9-C10-C11-O12 56°; C10-C11-C13-N14 174°; C11-C13-N14-N15 -64°; C13-N14-N15-H30 86°, 0.0
2: C1-S2-C5-N6 -34°; C9-C10-C11-O12 -114°; C10-C11-C13-N14 -165°; C11-C13-N14-N15 -71°; C13-N14-N15-H30 79°, 0.8
3: C1-S2-C5-N6 -93°; C9-C10-C11-O12 113°; C10-C11-C13-N14 51°; C11-C13-N14-N15 63°; C13-N14-N15-H30 74°; hydrogen bond N14-H···N22 2.14 Å, 7.9
4: C1-S2-C5-N6 93°; C9-C10-C11-O12 -98°; C10-C11-C13-N14 -81°; C11-C13-N14-N15 164°; C13-N14-N15-H30 23°; hydrogen bond N15-H···N22 2.20 Å, 13.0
5: C1-S2-C5-N6 -95°; C9-C10-C11-O12 124°; C10-C11-C13-N14 -99°; C11-C13-N14-N15 -54°; C13-N14-N15-H30 -75°; hydrogen bond N15-H···O4 2.26 Å, 16.3

**CS(=O)(=O)c1ncncc1C(=O)N[C@]12N[C@H](F)C[C@H]1COCS2**

1: C1-S2-C5-N6 7°; C9-C10-C11-O12 -39°; C10-C11-N13-C14 -177°; C11-N13-C14-N15 66°; N13 on C14 axial; N15 on C14 equatorial; C18 on C19 axial; hydrogen bond N13-H···O3 2.08 Å, 0.0
2: C1-S2-C5-N6 -10°; C9-C10-C11-O12 43°; C10-C11-N13-C14 -174°; C11-N13-C14-N15 -176°; N13 on C14 axial; N15 on C14 equatorial; C18 on C19 axial; hydrogen bond N13-H···O3 2.10 Å, 4.2
3: C1-S2-C5-N6 8°; C9-C10-C11-O12 -38°; C10-C11-N13-C14 -180°; C11-N13-C14-N15 64°; N13 on C14 axial; N15 on C14 equatorial; C18 on C19 axial; hydrogen bond N13-H···O3 2.11 Å, 4.7
4: C1-S2-C5-N6 -94°; C9-C10-C11-O12 107°; C10-C11-N13-C14 -173°; C11-N13-C14-N15 -179°; N13 on C14 axial; N15 on C14 equatorial; C18 on C19 axial, 11.9
5: C1-S2-C5-N6 -119°; C9-C10-C11-O12 64°; C10-C11-N13-C14 -158°; C11-N13-C14-N15 62°; N13 on C14 axial; N15 on C14 equatorial; C18 on C19 axial; hydrogen bond N13-H···O3 2.30 Å, 16.2